**Calculated effects of one substituent (isolated molecules, 298.15 K, ±3 kJ/mol)**

**Bond dissociation enthalpy**

substituent	molecule	product	bond dissociation enthalpy (kJ/mol)
mercapto	COCC(O)CS	CO[CH]C(O)CS + [H]	399
dimethoxyphosphoryloxy	COCC(O)COP(=O)(OC)OC	CO[CH]C(O)COP(=O)(OC)OC + [H]	400
hydroxymethyl	COCC(O)CCO	CO[CH]C(O)CCO + [H]	400
methylperoxy	COCC(O)COOC	CO[CH]C(O)COOC + [H]	402
dimethylphosphoryl	COCC(O)CP(C)(C)=O	CO[CH]C(O)CP(C)(C)=O + [H]	403
hydroxy	COCC(O)CO	CO[CH]C(O)CO + [H]	403
methylthio	COCC(O)CSC	CO[CH]C(O)CSC + [H]	403
dimethylamino	COCC(O)CN(C)C	CO[CH]C(O)CN(C)C + [H]	403
H	COCC(C)O	CO[CH]C(C)O + [H]	403
isopropyl	COCC(O)CC(C)C	CO[CH]C(O)CC(C)C + [H]	403
acetyl	COCC(O)CC(C)=O	CO[CH]C(O)CC(C)=O + [H]	404
trifluoromethyl	COCC(O)CC(F)(F)F	CO[CH]C(O)CC(F)(F)F + [H]	404
carbamoyl	COCC(O)CC(N)=O	CO[CH]C(O)CC(N)=O + [H]	404
fluoro	COCC(O)CF	CO[CH]C(O)CF + [H]	404
methylsulfonyl	COCC(O)CS(C)(=O)=O	CO[CH]C(O)CS(C)(=O)=O + [H]	405
carboxy	COCC(O)CC(=O)O	CO[CH]C(O)CC(=O)O + [H]	405
methoxycarbonyl	COCC(O)CC(=O)OC	CO[CH]C(O)CC(=O)OC + [H]	405
bromo	COCC(O)CBr	CO[CH]C(O)CBr + [H]	405
cyclopropyl	COCC(O)CC1CC1	CO[CH]C(O)CC1CC1 + [H]	406
tert-butyl	COCC(O)CC(C)(C)C	CO[CH]C(O)CC(C)(C)C + [H]	406

**Esterification with methanol with CO**

substituent	molecule	product	reaction enthalpy (kJ/mol)
hydroxy	O=C(O)C(CO)c1ccco1	COC(=O)C(CO)c1ccco1 + O	-29
nitro	O=C(O)C(C[N+](=O)[O-])c1ccco1	COC(=O)C(C[N+](=O)[O-])c1ccco1 + O	-24
bromo	O=C(O)C(CBr)c1ccco1	COC(=O)C(CBr)c1ccco1 + O	-24
4-pyridyl	O=C(O)C(Cc1ccncc1)c1ccco1	COC(=O)C(Cc1ccncc1)c1ccco1 + O	-22
methyl	CCC(C(=O)O)c1ccco1	CCC(C(=O)OC)c1ccco1 + O	-22
H	CC(C(=O)O)c1ccco1	COC(=O)C(C)c1ccco1 + O	-21

**Hydrolysis of the C(=O)-O bond with O**

substituent	molecule	product	reaction enthalpy (kJ/mol)
methylthio	C=CC(OC(=O)CP(C)C)SC	C=CC(O)SC + CP(C)CC(=O)O	5
mercapto	C=CC(S)OC(=O)CP(C)C	C=CC(O)S + CP(C)CC(=O)O	7
carboxy	C=CC(OC(=O)CP(C)C)C(=O)O	C=CC(O)C(=O)O + CP(C)CC(=O)O	8
cyanomethyl	C=CC(CC#N)OC(=O)CP(C)C	C=CC(O)CC#N + CP(C)CC(=O)O	15
H	C=CCOC(=O)CP(C)C	C=CCO + CP(C)CC(=O)O	17
tert-butyl	C=CC(OC(=O)CP(C)C)C(C)(C)C	C=CC(O)C(C)(C)C + CP(C)CC(=O)O	18
phenyl	C=CC(OC(=O)CP(C)C)c1ccccc1	C=CC(O)c1ccccc1 + CP(C)CC(=O)O	21